## Calculated bonds broken and formed (gas phase, 298.15 K, bond dissociation enthalpies in kcal/mol, ±0.6 kcal/mol)

CSC(=O)Cc1ccc(C#N)cc1 + chlorine, ClCl → CSC(=O)Cl + N#Cc1ccc(CCl)cc1
Broken: C-C in CSC(=O)Cc1ccc(C#N)cc1 69.6, Cl-Cl in chlorine, ClCl 57.8
Formed: C-Cl in CSC(=O)Cl 79.0, C-Cl in N#Cc1ccc(CCl)cc1 70.1
ΔH = 127.4 - 149.1 = -21.7 kcal/mol